Geometry (calculated, isolated molecules, Å, at the energy minimum)

22
C9H10O3
H 0.68 -2.28 1.16
O 1.06 2.64 -1.98
C -0.73 1.41 1.77
O -0.07 0.03 0.15
C -0.64 0.11 1.38
H 1.02 1.16 -4.14
O 1.07 0.40 -2.21
H -1.58 -2.12 0.12
C -1.53 -2.29 1.18
C 0.19 1.30 -0.25
C -0.19 2.19 0.71
H -1.46 -1.01 3.00
H -1.13 1.77 2.70
H 2.62 1.14 -3.39
C 1.68 0.60 -3.49
H -0.04 -3.04 2.66
C -0.18 -2.38 1.81
H 1.86 -0.40 -3.88
C 0.81 1.54 -1.55
H -2.33 -2.88 1.60
H -0.09 3.26 0.64
C -1.02 -1.15 2.02
SMILES: COC(=O)c1ccc(C2CC2)o1

15
C4H6N2O3
H 2.42 1.01 0.83
H -1.86 -0.19 0.34
C 1.41 1.40 0.70
O 2.15 1.47 -1.51
C -1.43 -2.05 -0.78
C -1.06 -0.88 0.05
O -0.06 0.56 2.36
N 0.14 -0.67 0.42
N 1.20 1.62 -0.76
O 0.07 1.95 -1.09
H 1.29 2.36 1.18
H -0.57 -2.68 -0.98
C 0.38 0.43 1.25
H -2.21 -2.63 -0.28
H -1.86 -1.71 -1.73
SMILES: C/C=N/C(=O)C[N+](=O)[O-]

21
C8H9NO2S
H -2.49 -0.93 -1.89
O -0.77 1.93 1.32
C -1.53 -0.45 -1.81
C -0.88 -0.42 -0.58
N -0.44 0.98 2.29
H -1.33 -0.87 0.29
C 0.36 0.19 -0.49
H 1.28 -2.49 1.13
C 0.96 0.77 -1.59
H -1.44 2.45 1.76
C -0.94 0.13 -2.93
H 0.78 1.18 -3.68
S 0.58 -2.55 2.27
H 1.93 1.24 -1.48
O 1.09 0.20 0.69
C 0.46 0.17 1.89
H -1.44 0.10 -3.89
H 0.50 -0.74 3.79
C 0.31 0.73 -2.82
C 0.97 -0.86 2.82
H 2.05 -0.76 2.93
SMILES: O/N=C(/CS)Oc1ccccc1

21
C8H9NO2S
H -1.30 -2.38 3.50
H -2.61 -2.22 1.41
S -0.17 1.19 -3.75
C 1.02 -0.91 1.51
C -0.86 -1.94 2.61
C -1.03 -1.30 0.30
H 1.55 2.30 -2.48
H -0.66 3.43 -0.23
H 2.04 -0.54 1.52
C -1.60 -1.85 1.44
C 0.45 -1.47 2.65
H -1.58 -1.22 -0.63
O -0.18 2.97 -0.92
C 0.27 -0.84 0.35
O 0.87 -0.35 -0.81
N -0.02 1.69 -0.34
C 0.62 0.93 -1.14
H 1.90 0.58 -2.79
H 1.03 -1.54 3.56
H -0.90 2.19 -3.25
C 1.14 1.30 -2.49
SMILES: O/N=C(\CS)Oc1ccccc1